Electron affinities of radicals (calculated, gas phase, 298.15 K, machine-learned potential, ±0.02 eV):

radical	anion	electron affinity (eV)
[O]B(O)CC(=C=O)CF	O=C=C(CF)CB([O-])O	3.391